Computed bonds broken and formed (isolated molecules, 298.15 K, bond dissociation enthalpies in kcal/mol, ±0.4 kcal/mol)

NC(=O)COCCl + hydrogen ([H][H]) -> NC(=O)CO + chloromethane (CCl)
Broken: O-C in NC(=O)COCCl 85.1, H-H in hydrogen ([H][H]) 104.1
Formed: O-H in NC(=O)CO 105.7, C-H in chloromethane (CCl) 99.1
ΔH = 189.2 - 204.8 = -15.6 kcal/mol